Calculated positions (Å), a relaxed molecule. Atoms in the order of the SMILES, hydrogens last

## C[Si](C)(C)/C(O)=C/C(=O)CCO

Bonds of each atom but hydrogen, with their lengths:
C1: Si2 1.866, H13 1.090, H14 1.091, H15 1.090
Si2: C1 1.866, C3 1.858, C4 1.864, C5 1.902
C3: Si2 1.858, H16 1.090, H17 1.090, H18 1.090
C4: Si2 1.864, H19 1.091, H20 1.091, H21 1.090
C5: Si2 1.902, O6 1.337, C7 1.365
O6: C5 1.337, H22 0.988
C7: C5 1.365, C8 1.444, H23 1.080
C8: C7 1.444, O9 1.242, C10 1.510
O9: C8 1.242
C10: C8 1.510, C11 1.519, H24 1.093, H25 1.093
C11: C10 1.519, O12 1.413, H26 1.093, H27 1.088
O12: C11 1.413, H28 0.961

C5=C7 E: Si2 and C8 on opposite sides

Positions:
C1 -0.645 0.897 2.914
Si2 0.893 0.974 1.861
C3 2.391 0.386 2.789
C4 1.131 2.695 1.187
C5 0.637 -0.200 0.387
O6 1.549 -1.169 0.261
C7 -0.405 -0.081 -0.487
C8 -0.590 -0.995 -1.589
O9 0.199 -1.932 -1.795
C10 -1.773 -0.787 -2.504
C11 -1.983 -1.939 -3.471
O12 -0.915 -2.066 -4.388
H13 -1.526 1.196 2.347
H14 -0.557 1.564 3.773
H15 -0.812 -0.114 3.287
H16 2.584 1.020 3.655
H17 2.255 -0.637 3.139
H18 3.274 0.401 2.150
H19 1.259 3.411 2.000
H20 2.014 2.748 0.549
H21 0.271 3.011 0.596
H22 1.290 -1.698 -0.532
H23 -1.122 0.715 -0.347
H24 -1.604 0.138 -3.061
H25 -2.663 -0.628 -1.890
H26 -2.128 -2.866 -2.910
H27 -2.879 -1.760 -4.061
H28 -0.144 -2.287 -3.858